# Interaction energies, calculated (isolated molecules, molecules kept rigid in the shapes that they have in contact, zero with the same shapes far apart, ±0.1 kcal/mol)

## C[C@@H](O)[C@@H](O)S and O=c1cccc[nH]1, S···H

distance (Å): energy (kcal/mol)
1.96: -6.2
2.16: -15.0
2.36: -16.9
2.56: -15.9
2.76: -13.8
3.06: -10.5
3.36: -7.8
3.86: -4.7
4.36: -3.0
5.36: -1.3
6.36: -0.7
8.36: -0.2

## NCC1=C[C@@H]1O and CC#N, H···N

1.83: -3.9
2.03: -7.1
2.23: -7.8
2.43: -7.4
2.63: -6.6
2.93: -5.2
3.23: -4.0
3.73: -2.7
4.23: -1.8
5.23: -0.9
6.23: -0.5
8.23: -0.2

## OC(=S)CCl and CC, S···C

3.69: -0.8
3.89: -2.1
4.09: -2.4
4.29: -2.2
4.49: -1.9
4.79: -1.4
5.09: -1.0
5.59: -0.5
6.09: -0.3
7.09: -0.1
8.09: -0.1
10.09: 0.0

## CCC(=N)CCl and CC, C···C

3.26: -1.1
3.46: -2.0
3.66: -2.3
3.86: -2.1
4.06: -1.9
4.36: -1.4
4.66: -1.0
5.16: -0.6
5.66: -0.3
6.66: -0.1
7.66: -0.1
9.66: 0.0